## Calculated geometry (gas phase, Å, at the energy minimum)

37
C11H20NO3PS
O -0.41 1.20 1.36
H 0.72 -3.91 -0.13
C -0.25 -4.07 -0.59
C 2.03 2.73 0.87
H -2.27 -1.60 1.41
H 0.82 -0.05 4.27
C -2.00 -0.61 1.05
C 0.02 1.05 0.01
H -2.09 1.04 -4.02
S 0.39 -1.25 2.23
H 0.80 0.27 -0.01
H 2.44 1.12 -1.48
H -0.12 -4.20 -1.66
C -1.91 0.50 -3.10
O -1.11 -2.96 -0.32
H -2.88 0.04 1.13
H -2.53 -0.83 -1.00
H 2.61 2.78 -2.09
H -0.74 -4.94 -0.16
H 1.54 2.97 1.80
O 0.33 -1.67 -1.46
C -1.62 -0.65 -0.44
H 2.24 -0.91 3.65
C -0.91 -0.00 1.91
H 2.57 1.78 0.97
C 1.90 2.01 -1.82
C -0.66 -1.79 -0.80
H -1.31 0.28 2.88
P 0.80 2.67 -0.49
H 1.32 1.75 -2.70
C -1.31 1.12 -2.09
H 2.75 3.52 0.64
H 1.75 0.62 2.90
H -2.24 -0.53 -3.06
N -1.10 0.63 -0.81
H -0.98 2.15 -2.21
C 1.39 -0.29 3.37

Structure: C=CN1[C@@H](C(=O)OC)C[C@@H](SC)O[C@@H]1P(C)C

19
C6H8N2O3
N 2.11 -1.08 -1.06
O 0.39 -0.47 1.81
H -1.29 1.21 0.64
C 1.21 -0.82 -0.39
O -1.46 -1.70 -1.07
C 0.64 1.99 0.22
H 0.88 0.36 1.98
H -1.58 -3.55 -0.03
H -0.77 0.89 -1.03
H 1.56 3.55 -0.69
H -1.89 -1.27 0.97
C -0.44 0.94 0.01
H 0.10 -3.07 -0.61
C -1.08 -1.44 0.27
C -0.89 -2.77 -0.30
O 1.29 2.02 1.25
N 0.81 2.88 -0.78
H 0.36 2.76 -1.66
C 0.05 -0.44 0.46

Structure: N#C[C@@](O)(CC(N)=O)[C@@H]1CO1

19
C6H8N2O3
N -0.54 -1.99 2.01
H 2.32 1.40 2.04
C -0.97 -1.48 -2.39
N 1.42 1.84 2.14
H -1.69 0.98 0.29
C 0.71 0.62 0.15
H 0.74 -1.98 -1.08
H -1.95 -1.02 -2.33
H 1.24 2.41 2.94
H -0.86 -2.37 -2.99
O 0.12 -0.54 -2.50
C -0.42 -0.39 -0.09
O -1.64 0.24 -0.34
O -0.74 1.96 1.51
H 0.77 1.24 -0.75
C -0.04 -1.25 -1.29
C 0.39 1.52 1.33
C -0.51 -1.30 1.09
H 1.66 0.11 0.29

Structure: N#C[C@@](O)(CC(N)=O)[C@H]1CO1

16
C4H5BF2N2O2
C -0.54 0.32 -0.23
H -0.25 0.72 2.38
C 0.69 -1.13 -1.39
B -1.23 1.29 0.80
H -2.38 1.97 -0.58
H 1.39 -1.85 -1.79
H -0.54 -0.84 -3.09
N -0.31 -0.63 -2.13
F 0.81 -1.03 2.13
C 0.59 -0.55 -0.15
O -2.22 2.11 0.35
O -0.91 1.36 2.11
C 1.51 -0.77 0.98
F 2.24 0.35 1.24
N -1.07 0.25 -1.46
H 2.20 -1.59 0.82

Structure: OB(O)c1n[nH]cc1C(F)F

39
C16H16BrNO5
O -3.32 0.84 2.29
C 4.27 1.53 -2.07
C 4.07 1.26 0.37
H 4.74 1.99 -2.93
H 6.38 3.29 1.59
H -5.36 1.18 1.01
Br -4.33 -3.15 0.07
H 2.90 0.33 -3.19
H 0.02 -3.02 0.56
H 2.56 -0.13 1.05
C 3.04 0.33 0.20
H -3.74 -1.44 -1.61
O 1.16 -1.28 -2.43
C -4.06 -1.31 -0.58
C 4.67 1.84 -0.77
C -1.77 -1.29 0.60
H -3.91 -1.13 2.20
C 5.68 2.68 1.06
C 4.73 1.81 1.52
H -2.81 0.35 -0.20
C -3.06 -0.59 0.31
C 2.64 0.01 -1.09
N 5.64 2.70 -0.32
H -5.31 0.31 -1.14
H -6.03 -0.30 1.68
C 0.04 -2.43 -0.35
O -1.28 -1.39 1.70
C 1.57 -0.97 -1.34
C -3.86 -0.25 1.56
H 0.18 -3.02 -1.24
O -1.20 -1.77 -0.52
C -5.26 0.10 1.03
H -2.51 0.52 2.69
H 4.53 1.59 2.56
C -5.33 -0.49 -0.40
C 3.25 0.61 -2.21
O 1.08 -1.50 -0.19
H 6.23 3.26 -0.91
H -6.23 -1.08 -0.58

Structure: O=C(OCOC(=O)[C@@H]1[C@@H](O)CC[C@@H]1Br)c1ccc2[nH]ccc2c1

39
C16H16BrNO5
C 3.93 2.34 0.72
H 2.22 2.34 1.99
C 2.73 1.84 1.19
H 2.33 -0.88 -0.83
C -4.82 -0.66 -0.02
C 2.17 0.68 0.62
O -2.59 -1.47 1.71
H -1.10 0.99 3.48
C -0.90 0.40 2.59
H 4.37 3.23 1.16
C 4.56 1.65 -0.32
C 4.01 0.49 -0.90
H -0.95 -0.87 -0.77
O 0.36 -0.87 0.69
H 4.80 -0.78 -2.58
O 0.34 0.88 2.09
C -3.44 -0.01 -0.01
N 5.73 1.92 -0.97
H 6.35 2.68 -0.78
C -3.27 -2.15 -1.17
O -1.90 0.68 1.63
H -5.44 -2.51 -0.97
C 5.94 0.96 -1.94
H -4.52 -2.73 0.52
C -2.83 -0.68 -1.27
H -3.33 -0.21 -2.13
H -0.86 -0.66 2.79
C 4.91 0.07 -1.93
H -5.42 -0.16 -0.78
O -1.47 -0.47 -1.48
C 0.89 0.13 1.11
Br -5.84 -0.41 1.61
H -3.48 1.07 -0.10
H -3.35 -2.60 -2.16
H -2.51 -2.70 -0.61
H 6.82 1.00 -2.56
C -4.60 -2.14 -0.39
C 2.79 0.00 -0.42
C -2.63 -0.38 1.20

Structure: O=C(OCOC(=O)[C@@H]1[C@H](Br)CC[C@@H]1O)c1ccc2[nH]ccc2c1